Bond dissociation enthalpies, calculated (gas phase, 298.15 K, ±2 kJ/mol)

**N#CC(N)(CF)CC(N)=O**

bond	radicals formed	bond dissociation enthalpy (kJ/mol)
N-H	N#CC(N)(CF)CC([NH])=O + hydrogen atom, [H]	476
C-F	[CH2]C(N)(C#N)CC(N)=O + fluorine atom, [F]	474
C-C	[C]#N + N[C](CF)CC(N)=O	455
N-H	N#CC([NH])(CF)CC(N)=O + hydrogen atom, [H]	439
C-N	N#CC(N)(CF)C[C]=O + amino radical, [NH2]	428
C-H	N#CC(N)([CH]F)CC(N)=O + hydrogen atom, [H]	425
C-H	N#CC(N)([CH]C(N)=O)CF + hydrogen atom, [H]	414
C-C	[CH2]C(N)(C#N)CF + N[C]=O	373
C-N	N#C[C](CF)CC(N)=O + amino radical, [NH2]	336
C-C	N#C[C](N)CC(N)=O + [CH2]F	307
C-C	N#C[C](N)CF + [CH2]C(N)=O	298

**N#CC(N)(CF)CF**

bond	radicals formed	bond dissociation enthalpy (kJ/mol)
C-F	[CH2]C(N)(C#N)CF + fluorine atom, [F]	467
C-C	[C]#N + N[C](CF)CF	445
N-H	N#CC([NH])(CF)CF + hydrogen atom, [H]	436
C-H	N#CC(N)([CH]F)CF + hydrogen atom, [H]	424
C-N	N#C[C](CF)CF + amino radical, [NH2]	335
C-C	N#C[C](N)CF + [CH2]F	307

**N#CC(N)(CN)Oc1ccccc1**

bond	radicals formed	bond dissociation enthalpy (kJ/mol)
C-H	N#CC(N)(CN)Oc1cc[c]cc1 + hydrogen atom, [H]	474
C-H	N#CC(N)(CN)Oc1c[c]ccc1 + hydrogen atom, [H]	472
C-C	[C]#N + NC[C](N)Oc1ccccc1	470
C-H	N#CC(N)(CN)Oc1[c]cccc1 + hydrogen atom, [H]	470
N-H	N#CC([NH])(CN)Oc1ccccc1 + hydrogen atom, [H]	438
N-H	N#CC(N)(C[NH])Oc1ccccc1 + hydrogen atom, [H]	428
C-O	N#CC(N)([O])CN + phenyl radical, [c]1ccccc1	421
C-H	N#CC(N)([CH]N)Oc1ccccc1 + hydrogen atom, [H]	398
C-N	[CH2]C(N)(C#N)Oc1ccccc1 + amino radical, [NH2]	380
C-N	N#C[C](CN)Oc1ccccc1 + amino radical, [NH2]	341
C-C	N#C[C](N)Oc1ccccc1 + [CH2]N	308
C-O	N#C[C](N)CN + phenoxy radical, [O]c1ccccc1	221

**N#CC(N)(CO)C[N+](=O)[O-]**

bond	radicals formed	bond dissociation enthalpy (kJ/mol)
O-H	N#CC(N)(C[O])C[N+](=O)[O-] + hydrogen atom, [H]	454
C-C	[C]#N + N[C](CO)C[N+](=O)[O-]	448
N-H	N#CC([NH])(CO)C[N+](=O)[O-] + hydrogen atom, [H]	439
C-H	N#CC(N)([CH][N+](=O)[O-])CO + hydrogen atom, [H]	419
C-O	[CH2]C(N)(C#N)C[N+](=O)[O-] + hydroxyl radical, [OH]	408
C-H	N#CC(N)([CH]O)C[N+](=O)[O-] + hydrogen atom, [H]	399
C-N	N#C[C](CO)C[N+](=O)[O-] + amino radical, [NH2]	330
C-C	N#C[C](N)CO + [CH2][N+](=O)[O-]	302
C-C	N#C[C](N)C[N+](=O)[O-] + [CH2]O	295
C-N	[CH2]C(N)(C#N)CO + O=[N+][O-]	252

**N#CC(N)(Cc1ccc(C(F)(F)F)cc1)C1CC1**

bond	radicals formed	bond dissociation enthalpy (kJ/mol)
C-F	N#CC(N)(Cc1ccc([C](F)F)cc1)C1CC1 + fluorine atom, [F]	501
C-H	N#CC(N)(Cc1c[c]c(C(F)(F)F)cc1)C1CC1 + hydrogen atom, [H]	478
C-H	N#CC(N)(Cc1[c]cc(C(F)(F)F)cc1)C1CC1 + hydrogen atom, [H]	476
C-C	[C]#N + N[C](Cc1ccc(C(F)(F)F)cc1)C1CC1	468
C-C	N#CC(N)(Cc1cc[c]cc1)C1CC1 + F[C](F)F	463
C-H	N#CC(N)(Cc1ccc(C(F)(F)F)cc1)C1[CH]C1 + hydrogen atom, [H]	457
C-H	N#CC(N)(Cc1ccc(C(F)(F)F)cc1)[C]1CC1 + hydrogen atom, [H]	453
C-C	[CH2]C(N)(C#N)C1CC1 + FC(F)(F)c1cc[c]cc1	444
N-H	N#CC([NH])(Cc1ccc(C(F)(F)F)cc1)C1CC1 + hydrogen atom, [H]	435
C-H	N#CC(N)([CH]c1ccc(C(F)(F)F)cc1)C1CC1 + hydrogen atom, [H]	390
C-C	N#C[C](N)Cc1ccc(C(F)(F)F)cc1 + [CH]1CC1	355
C-N	N#C[C](Cc1ccc(C(F)(F)F)cc1)C1CC1 + amino radical, [NH2]	322
C-C	N#C[C](N)C1CC1 + [CH2]c1ccc(C(F)(F)F)cc1	263

**N#CC(N)(Cc1cccs1)Oc1ccccc1**

bond	radicals formed	bond dissociation enthalpy (kJ/mol)
C-H	N#CC(N)(Cc1cc[c]s1)Oc1ccccc1 + hydrogen atom, [H]	492
C-H	N#CC(N)(Cc1[c]ccs1)Oc1ccccc1 + hydrogen atom, [H]	484
C-H	N#CC(N)(Cc1c[c]cs1)Oc1ccccc1 + hydrogen atom, [H]	484
C-H	N#CC(N)(Cc1cccs1)Oc1cc[c]cc1 + hydrogen atom, [H]	472
C-H	N#CC(N)(Cc1cccs1)Oc1c[c]ccc1 + hydrogen atom, [H]	472
C-H	N#CC(N)(Cc1cccs1)Oc1[c]cccc1 + hydrogen atom, [H]	468
C-C	[CH2]C(N)(C#N)Oc1ccccc1 + [c]1cccs1	466
C-C	[C]#N + N[C](Cc1cccs1)Oc1ccccc1	458
N-H	N#CC([NH])(Cc1cccs1)Oc1ccccc1 + hydrogen atom, [H]	443
C-O	N#CC(N)([O])Cc1cccs1 + phenyl radical, [c]1ccccc1	424
C-H	N#CC(N)([CH]c1cccs1)Oc1ccccc1 + hydrogen atom, [H]	376
C-N	N#C[C](Cc1cccs1)Oc1ccccc1 + amino radical, [NH2]	337
C-C	N#C[C](N)Oc1ccccc1 + [CH2]c1cccs1	270
C-O	N#C[C](N)Cc1cccs1 + phenoxy radical, [O]c1ccccc1	221

**N#CC(N)(Cl)CC1CO1**

bond	radicals formed	bond dissociation enthalpy (kJ/mol)
C-C	[C]#N + N[C](Cl)CC1CO1	450
N-H	N#CC([NH])(Cl)CC1CO1 + hydrogen atom, [H]	446
C-H	N#CC(N)(Cl)CC1[CH]O1 + hydrogen atom, [H]	437
C-H	N#CC(N)(Cl)C[C]1CO1 + hydrogen atom, [H]	436
C-H	N#CC(N)(Cl)[CH]C1CO1 + hydrogen atom, [H]	419
C-C	[CH2]C(N)(Cl)C#N + [CH]1CO1	411
C-N	N#C[C](Cl)CC1CO1 + amino radical, [NH2]	338
C-C	N#C[C](N)Cl + [CH2]C1CO1	320
C-Cl	N#C[C](N)CC1CO1 + chlorine atom, [Cl]	276

**N#CC(N)(F)Cc1ccc(N)cc1**

bond	radicals formed	bond dissociation enthalpy (kJ/mol)
C-C	[C]#N + N[C](F)Cc1ccc(N)cc1	476
C-H	N#CC(N)(F)Cc1c[c]c(N)cc1 + hydrogen atom, [H]	475
C-H	N#CC(N)(F)Cc1[c]cc(N)cc1 + hydrogen atom, [H]	472
C-C	[CH2]C(N)(F)C#N + Nc1cc[c]cc1	450
N-H	N#CC([NH])(F)Cc1ccc(N)cc1 + hydrogen atom, [H]	446
C-N	N#CC(N)(F)Cc1cc[c]cc1 + amino radical, [NH2]	439
C-F	N#C[C](N)Cc1ccc(N)cc1 + fluorine atom, [F]	424
N-H	N#CC(N)(F)Cc1ccc([NH])cc1 + hydrogen atom, [H]	384
C-H	N#CC(N)(F)[CH]c1ccc(N)cc1 + hydrogen atom, [H]	378
C-N	N#C[C](F)Cc1ccc(N)cc1 + amino radical, [NH2]	368
C-C	N#C[C](N)F + [CH2]c1ccc(N)cc1	307